Bond strengths, computed (isolated molecules, 298.15 K, from a machine-learned potential, ±2 kJ/mol):

C=CC1CN(N)CCO1:

bond: radicals formed; bond dissociation enthalpy (kJ/mol)
C-C: vinyl radical, [CH]=C + NN1C[CH]OCC1; 413.4
N-N: C=CC1C[N]CCO1 + amino radical, [NH2]; 267.0
C-H: [CH]=CC1CN(N)CCO1 + hydrogen atom, [H]; 466.7
C-H: C=[C]C1CN(N)CCO1 + hydrogen atom, [H]; 458.8
C-H: C=C[C]1CN(N)CCO1 + hydrogen atom, [H]; 346.6
C-H: C=CC1[CH]N(N)CCO1 + hydrogen atom, [H]; 395.1
N-H: C=CC1CN([NH])CCO1 + hydrogen atom, [H]; 343.5
C-H: C=CC1CN(N)[CH]CO1 + hydrogen atom, [H]; 394.5
C-H: C=CC1CN(N)C[CH]O1 + hydrogen atom, [H]; 406.3

C=CC1CN(O)CCO1:

C-C: vinyl radical, [CH]=C + ON1C[CH]OCC1; 413.3
N-O: C=CC1C[N]CCO1 + hydroxyl radical, [OH]; 262.5
C-H: [CH]=CC1CN(O)CCO1 + hydrogen atom, [H]; 466.7
C-H: C=[C]C1CN(O)CCO1 + hydrogen atom, [H]; 459.3
C-H: C=C[C]1CN(O)CCO1 + hydrogen atom, [H]; 345.2
C-H: C=CC1[CH]N(O)CCO1 + hydrogen atom, [H]; 405.6
O-H: C=CC1CN([O])CCO1 + hydrogen atom, [H]; 315.4
C-H: C=CC1CN(O)[CH]CO1 + hydrogen atom, [H]; 403.3
C-H: C=CC1CN(O)C[CH]O1 + hydrogen atom, [H]; 406.7

C=CC1CN(S)CCO1:

C-C: vinyl radical, [CH]=C + SN1C[CH]OCC1; 413.7
N-S: C=CC1C[N]CCO1 + sulfanyl radical, [SH]; 260.5
C-H: [CH]=CC1CN(S)CCO1 + hydrogen atom, [H]; 465.9
C-H: C=[C]C1CN(S)CCO1 + hydrogen atom, [H]; 458.1
C-H: C=C[C]1CN(S)CCO1 + hydrogen atom, [H]; 345.9
C-H: C=CC1[CH]N(S)CCO1 + hydrogen atom, [H]; 401.5
S-H: C=CC1CN([S])CCO1 + hydrogen atom, [H]; 295.4
C-H: C=CC1CN(S)[CH]CO1 + hydrogen atom, [H]; 396.7
C-H: C=CC1CN(S)C[CH]O1 + hydrogen atom, [H]; 410.1